# Conformers (calculated, gas phase, atoms numbered as in the SMILES, hydrogens last, ±0.4 kJ/mol)

## O=C(O)Cc1ncccc1CCl

conformer: shape | relative energy (kJ/mol)
1: O1-C2-O3-H13 -1°; O1-C2-C4-C5 -25°; C2-C4-C5-N6 -100°; C9-C10-C11-Cl12 -102° | 0.0
2: O1-C2-O3-H13 -174°; O1-C2-C4-C5 139°; C2-C4-C5-N6 52°; C9-C10-C11-Cl12 103°; hydrogen bond O3-H···N6 1.81 Å | 0.6
3: O1-C2-O3-H13 180°; O1-C2-C4-C5 -177°; C2-C4-C5-N6 -4°; C9-C10-C11-Cl12 99°; hydrogen bond O3-H···N6 1.70 Å | 3.1

## COc1ccc([SiH2]CC(N)=O)cc1

1: C1-O2-C3-C4 1°; C5-C6-Si7-C8 111°; C6-Si7-C8-C9 -63°; Si7-C8-C9-N10 82°; C8-C9-N10-H23 -19° | 0.0
2: C1-O2-C3-C4 -180°; C5-C6-Si7-C8 73°; C6-Si7-C8-C9 58°; Si7-C8-C9-N10 -88°; C8-C9-N10-H23 167° | 0.1
3: C1-O2-C3-C4 179°; C5-C6-Si7-C8 105°; C6-Si7-C8-C9 48°; Si7-C8-C9-N10 -112°; C8-C9-N10-H23 13° | 0.2
4: C1-O2-C3-C4 179°; C5-C6-Si7-C8 74°; C6-Si7-C8-C9 -48°; Si7-C8-C9-N10 110°; C8-C9-N10-H23 -13° | 0.4
5: C1-O2-C3-C4 -180°; C5-C6-Si7-C8 140°; C6-Si7-C8-C9 84°; Si7-C8-C9-N10 104°; C8-C9-N10-H23 -7° | 1.7

## C[C@@H](CF)c1cnccc1C(F)(F)F

1: C1-C2-C3-F4 61°; C1-C2-C5-C6 -49°; C9-C10-C11-F12 -123° | 0.0
2: C1-C2-C3-F4 -177°; C1-C2-C5-C6 -64°; C9-C10-C11-F12 -119° | 2.5
3: C1-C2-C3-F4 -168°; C1-C2-C5-C6 134°; C9-C10-C11-F12 136° | 13.6
4: C1-C2-C3-F4 65°; C1-C2-C5-C6 146°; C9-C10-C11-F12 131° | 24.1

## NCC[C@@H](O)[C@@H](O)CN

1: H10-N1-C2-C3 -171°; N1-C2-C3-C4 60°; C2-C3-C4-O5 -67°; C3-C4-O5-H17 44°; C3-C4-C6-O7 51°; hydrogen bond O5-H···N1 1.96 Å; hydrogen bond O7-H···N9 2.13 Å | 0.0
2: H10-N1-C2-C3 178°; N1-C2-C3-C4 -178°; C2-C3-C4-O5 177°; C3-C4-O5-H17 171°; C3-C4-C6-O7 -175°; hydrogen bond O5-H···O7 2.17 Å; hydrogen bond O7-H···N9 2.07 Å | 10.3
3: H10-N1-C2-C3 -72°; N1-C2-C3-C4 -64°; C2-C3-C4-O5 67°; C3-C4-O5-H17 -41°; C3-C4-C6-O7 62°; hydrogen bond O5-H···N1 1.94 Å | 10.8
4: H10-N1-C2-C3 -61°; N1-C2-C3-C4 -51°; C2-C3-C4-O5 -25°; C3-C4-O5-H17 58°; C3-C4-C6-O7 52°; hydrogen bond O5-H···N1 2.09 Å; hydrogen bond O7-H···N9 2.13 Å | 12.2
5: H10-N1-C2-C3 -77°; N1-C2-C3-C4 -85°; C2-C3-C4-O5 -73°; C3-C4-O5-H17 82°; C3-C4-C6-O7 46°; hydrogen bond O7-H···N1 1.92 Å | 13.2

## O=[N+]([O-])c1c(N(O)CO)ccc2ccc(Br)cc12

1: O1-N2-C4-C5 76°; C4-C5-N6-O7 148°; C5-N6-O7-H19 -112°; C5-N6-C8-O9 -62°; N6-C8-O9-H22 -68° | 0.0
2: O1-N2-C4-C5 -55°; C4-C5-N6-O7 -45°; C5-N6-O7-H19 109°; C5-N6-C8-O9 62°; N6-C8-O9-H22 63°; hydrogen bond O7-H···O1 2.21 Å | 0.2
3: O1-N2-C4-C5 70°; C4-C5-N6-O7 137°; C5-N6-O7-H19 -113°; C5-N6-C8-O9 52°; N6-C8-O9-H22 49°; hydrogen bond O9-H···O1 2.04 Å | 6.7

## C[C@@H](C[P@@](C)c1csnn1)[C@@H]1CCCC[C@@H](O)O1

1: C1-C2-C3-P4 -79°; C2-C3-P4-C5 177°; C3-P4-C6-C7 9°; C1-C2-C11-C12 -68°; C15-C16-O17-H39 -176° | 0.0
2: C1-C2-C3-P4 -142°; C2-C3-P4-C5 -169°; C3-P4-C6-C7 134°; C1-C2-C11-C12 70°; C15-C16-O17-H39 54°; hydrogen bond O17-H···N10 2.10 Å | 0.2
3: C1-C2-C3-P4 -68°; C2-C3-P4-C5 -170°; C3-P4-C6-C7 133°; C1-C2-C11-C12 -176°; C15-C16-O17-H39 166° | 2.9
4: C1-C2-C3-P4 -163°; C2-C3-P4-C5 85°; C3-P4-C6-C7 122°; C1-C2-C11-C12 69°; C15-C16-O17-H39 -177° | 4.3
5: C1-C2-C3-P4 -76°; C2-C3-P4-C5 178°; C3-P4-C6-C7 -108°; C1-C2-C11-C12 173°; C15-C16-O17-H39 180° | 8.3